## Bond dissociation enthalpy by substituent, computed (gas phase, 298.15 K, from a machine-learned potential, ±2 kJ/mol)

substituent,molecule,product,bond dissociation enthalpy (kJ/mol)
bromo,N#CC(O)CC(=O)CBr,N#C[CH]CC(=O)CBr + [OH],362
chloro,N#CC(O)CC(=O)CCl,N#C[CH]CC(=O)CCl + [OH],361
H,CC(=O)CC(O)C#N,CC(=O)C[CH]C#N + [OH],361
methylthio,CSCC(=O)CC(O)C#N,CSCC(=O)C[CH]C#N + [OH],360
methoxy,COCC(=O)CC(O)C#N,COCC(=O)C[CH]C#N + [OH],360
4-methoxyphenyl,COc1ccc(CC(=O)CC(O)C#N)cc1,COc1ccc(CC(=O)C[CH]C#N)cc1 + [OH],361
propargyl,C#CCCC(=O)CC(O)C#N,C#CCCC(=O)C[CH]C#N + [OH],361